## Reaction enthalpies from bond strengths, computed (gas phase, 298.15 K, bond dissociation enthalpies in kJ/mol, machine-learned potential, ±3 kJ/mol)

CNC1(C(F)(F)F)CC(N)(NC(C)=O)C([N+](=O)[O-])N1CN + C → CC(C)=O + CNC1(C(F)(F)F)CC(N)(N)C([N+](=O)[O-])N1CN; broken C-N in CNC1(C(F)(F)F)CC(N)(NC(C)=O)C([N+](=O)[O-])N1CN 409.5, C-H in C 438.0; formed C-C in CC(C)=O 352.2, N-H in CNC1(C(F)(F)F)CC(N)(N)C([N+](=O)[O-])N1CN 433.5; ΔH 847.5 - 785.7 = 61.8 kJ/mol